**Conformers (calculated, isolated molecules, atoms numbered as in the SMILES, hydrogens last, ±0.1 kcal/mol)**

**CC#C/C=C/C=C/C=C\CC**

| conformer | shape | energy above the lowest (kcal/mol) |
| --- | --- | --- |
| 1 | C4-C5-C6-C7 180°; C6-C7-C8-C9 180°; C8-C9-C10-C11 -112° | 0.00 |
| 2 | C4-C5-C6-C7 180°; C6-C7-C8-C9 -180°; C8-C9-C10-C11 0° | 3.09 |
| 3 | C4-C5-C6-C7 180°; C6-C7-C8-C9 -35°; C8-C9-C10-C11 -141° | 3.17 |
| 4 | C4-C5-C6-C7 180°; C6-C7-C8-C9 38°; C8-C9-C10-C11 -107° | 3.18 |
| 5 | C4-C5-C6-C7 -25°; C6-C7-C8-C9 180°; C8-C9-C10-C11 -111° | 3.32 |

**CC#C/C=C/C=C\C=C/CC**

| conformer | shape | energy above the lowest (kcal/mol) |
| --- | --- | --- |
| 1 | C4-C5-C6-C7 180°; C6-C7-C8-C9 179°; C8-C9-C10-C11 111° | 0.00 |
| 2 | C4-C5-C6-C7 -180°; C6-C7-C8-C9 -179°; C8-C9-C10-C11 -110° | 0.01 |
| 3 | C4-C5-C6-C7 176°; C6-C7-C8-C9 -52°; C8-C9-C10-C11 -128° | 2.16 |
| 4 | C4-C5-C6-C7 173°; C6-C7-C8-C9 -56°; C8-C9-C10-C11 127° | 2.33 |
| 5 | C4-C5-C6-C7 -180°; C6-C7-C8-C9 180°; C8-C9-C10-C11 0° | 3.31 |

**CC#C/C=C/C=C/C=C/CC#N**

| conformer | shape | energy above the lowest (kcal/mol) |
| --- | --- | --- |
| 1 | C4-C5-C6-C7 -180°; C6-C7-C8-C9 -179°; C8-C9-C10-C11 -123° | 0.00 |
| 2 | C4-C5-C6-C7 179°; C6-C7-C8-C9 -30°; C8-C9-C10-C11 0° | 2.41 |
| 3 | C4-C5-C6-C7 -25°; C6-C7-C8-C9 180°; C8-C9-C10-C11 -1° | 2.55 |
| 4 | C4-C5-C6-C7 -179°; C6-C7-C8-C9 28°; C8-C9-C10-C11 -124° | 3.11 |
| 5 | C4-C5-C6-C7 -29°; C6-C7-C8-C9 -32°; C8-C9-C10-C11 1° | 5.62 |